Electron affinities of radicals (calculated, isolated molecules, 298.15 K, from a machine-learned potential, ±0.03 eV):

radical: anion | electron affinity (eV)
[CH2]C(=O)NCNC(=O)NCC(F)(F)F: [CH2-]C(=O)NCNC(=O)NCC(F)(F)F | 2.313
CC(=O)NC[N]C(=O)NCC(F)(F)F: CC(=O)NC[N-]C(=O)NCC(F)(F)F | 3.246
CC(=O)NCNC(=O)[N]CC(F)(F)F: CC(=O)NCNC(=O)[N-]CC(F)(F)F | 3.284
CC(=O)[N]CNC(=O)NCC(F)(F)F: CC(=O)[N-]CNC(=O)NCC(F)(F)F | 3.625